# Computed tautomers (isolated molecules, 298.15 K, ±0.016 eV)

tautomer A,tautomer B,ΔH (A to B) (eV),ΔG (A to B) (eV)
NCC1CCCC1=O,NCC1=C(O)CCC1,0.331,0.345
NCC1CCCC1=O,NCC1CCC=C1O,0.369,0.399
CC(=O)NCC(C)CS,CC(O)=NCC(C)CS,0.605,0.588
CC(=O)NCC(C)CS,C=C(O)NCC(C)CS,1.151,1.141
O=C(CC1CC1)SCF,OC(=CC1CC1)SCF,0.669,0.663
NC(N)C(=O)OCS,N=C(N)C(O)OCS,0.330,0.338
NC(N)C(=O)OCS,NC(N)=C(O)OCS,0.950,0.940